# Bond strengths of N#Cc1ncno1 (calculated, gas phase, 298.15 K, ±1.8 kJ/mol)

bond: radicals formed | bond dissociation enthalpy (kJ/mol)
C-C: [C]#N + [c]1ncno1 | 546
C-H: N#Cc1n[c]no1 + [H] | 503